# Geometry and vibrations of C=C[C@@H](OC(=O)CC1CC1)C(=O)OC, C10H14O4, computed (isolated molecules, Å, at the energy minimum)

28
C=C[C@@H](OC(=O)CC1CC1)C(=O)OC C10H14O4
H -3.37 2.83 -1.12
C -3.80 2.10 -0.45
O -0.90 -0.60 1.17
H 1.45 -0.79 1.73
C 3.08 0.14 0.72
H 2.43 -3.38 -1.77
H -2.92 0.41 -1.60
H -1.09 2.46 0.94
O 0.87 -1.32 -1.32
H 3.83 -0.61 0.94
H 4.48 1.67 0.42
C 1.98 -3.65 -0.82
O 2.08 -2.56 0.11
C -2.85 1.32 0.41
H -4.76 2.37 -0.04
C -3.53 0.64 -0.74
O 0.79 0.72 0.49
C 1.47 -1.45 -0.29
C -0.52 0.44 0.71
H -3.19 1.05 1.40
C -1.38 1.61 0.31
C 1.67 -0.35 0.76
H -1.11 1.88 -0.71
H 0.94 -3.91 -0.97
H 2.52 -4.47 -0.36
C 3.44 1.39 0.43
H 2.71 2.14 0.19
H -4.31 -0.07 -0.52

Vibrational wavenumbers, cm⁻¹: 22, 34, 41, 73, 89, 100, 108, 142, 158, 178, 216, 247, 304, 319, 350, 359, 385, 460, 573, 598, 618, 683, 722, 778, 803, 818, 854, 909, 921, 940, 954, 976, 988, 1017, 1023, 1044, 1048, 1054, 1078, 1134, 1154, 1174, 1186, 1200, 1201, 1220, 1233, 1250, 1275, 1314, 1321, 1363, 1394, 1443, 1451, 1463, 1478, 1479, 1497, 1509, 1523, 1696, 1807, 1822, 3044, 3068, 3074, 3087, 3143, 3150, 3152, 3165, 3181, 3185, 3186, 3231, 3245, 3261
Zero-point energy: 144.0 kcal/mol
Entropy at 298.15 K (vibrations below 60 cm^-1 counted as 60): 521.4 J/(mol K)
Rotational constants (GHz): 1.122, 0.382, 0.314